Bond strengths (calculated, isolated molecules, 298.15 K, machine-learned potential, ±1.9 kJ/mol):

CC(C)C(NC(=O)c1ccccc1)C(C)C

bond	radicals formed	bond dissociation enthalpy (kJ/mol)
C-C	C[CH]C + CC(C)[CH]NC(=O)c1ccccc1	338
C-C	[CH3] + C[CH]C(NC(=O)c1ccccc1)C(C)C	368
C-N	CC(C)[CH]C(C)C + [NH]C(=O)c1ccccc1	398
C-H	CC(C)[C](NC(=O)c1ccccc1)C(C)C + [H]	400
C-H	C[C](C)C(NC(=O)c1ccccc1)C(C)C + [H]	406
C-N	CC(C)C([NH])C(C)C + O=[C]c1ccccc1	408
C-C	CC(C)C(N[C]=O)C(C)C + [c]1ccccc1	422
C-H	[CH2]C(C)C(NC(=O)c1ccccc1)C(C)C + [H]	423
N-H	CC(C)C([N]C(=O)c1ccccc1)C(C)C + [H]	439
C-H	CC(C)C(NC(=O)c1[c]cccc1)C(C)C + [H]	462
C-H	CC(C)C(NC(=O)c1c[c]ccc1)C(C)C + [H]	471
C-H	CC(C)C(NC(=O)c1cc[c]cc1)C(C)C + [H]	472

CC(=O)OC(F)(F)F

bond	radicals formed	bond dissociation enthalpy (kJ/mol)
C-C	[CH3] + O=[C]OC(F)(F)F	398
C-H	[CH2]C(=O)OC(F)(F)F + [H]	413
C-O	CC([O])=O + F[C](F)F	413
C-O	C[C]=O + [O]C(F)(F)F	434
C-F	CC(=O)O[C](F)F + [F]	532

FC(Cl)CCl

bond	radicals formed	bond dissociation enthalpy (kJ/mol)
C-Cl	[CH2]C(F)Cl + [Cl]	347
C-Cl	F[CH]CCl + [Cl]	348
C-C	F[CH]Cl + [CH2]Cl	370
C-H	F[C](Cl)CCl + [H]	408
C-H	FC(Cl)[CH]Cl + [H]	412
C-F	[F] + Cl[CH]CCl	459